Calculated positions (Å), relaxed molecules. Atoms in no particular order

atom x y z
C1 -2.969 3.163 1.579
H2 0.121 0.652 1.387
C3 2.117 -2.711 1.467
H4 2.845 -2.981 2.220
C5 0.796 -1.014 0.183
H6 -2.836 2.957 2.640
H7 1.643 -3.519 0.924
H8 2.542 -0.637 -2.647
H9 1.717 -2.065 -2.012
C10 1.805 -1.441 1.217
H11 2.361 1.431 -1.537
C12 -1.979 -1.075 -2.087
C13 -1.330 0.340 -0.151
C14 -1.911 2.421 0.816
C15 -0.310 -0.192 0.846
H16 0.343 -1.918 -0.234
H17 -2.850 4.229 1.413
H18 -2.800 -1.293 -0.164
C19 2.250 -1.156 -1.735
H20 -3.961 2.832 1.290
C21 2.039 0.947 -0.617
H22 -1.288 -0.538 -2.724
H23 3.161 -1.444 -1.192
H24 -2.540 -1.888 -2.523
O25 -0.846 2.885 0.488
H26 -0.817 -0.823 1.579
C27 -2.117 -0.747 -0.805
H28 2.294 -0.652 1.780
H29 2.928 0.802 0.013
H30 -0.834 0.953 -0.897
N31 1.370 -0.298 -0.963
H32 1.352 1.624 -0.111
O33 -2.292 1.160 0.561

Bonds of each atom but hydrogen, with their lengths:
C1: H6 1.089, C14 1.501, H17 1.085, H20 1.085
C3: H4 1.082, H7 1.083, C10 1.331
C5: C10 1.507, C15 1.529, H16 1.094, N31 1.468
C10: C3 1.331, C5 1.507, H28 1.086
C12: H22 1.082, H24 1.080, C27 1.330
C13: C15 1.522, C27 1.493, H30 1.085, O33 1.451
C14: C1 1.501, O25 1.207, O33 1.342
C15: H2 1.091, C5 1.529, C13 1.522, H26 1.092
C19: H8 1.089, H9 1.090, H23 1.099, N31 1.451
C21: H11 1.088, H29 1.099, N31 1.455, H32 1.089
O25: C14 1.207
C27: C12 1.330, C13 1.493, H18 1.084
N31: C5 1.468, C19 1.451, C21 1.455
O33: C13 1.451, C14 1.342

Double bonds: C3=C10, C12=C27, C14=O25

C13 [C@H]: H30, C15, O33 anticlockwise seen from C27
C5 [C@H]: H16, C10, N31 anticlockwise seen from C15

SMILES: C=C[C@H](C[C@H](C=C)N(C)C)OC(C)=O

Atoms in the order of the SMILES: C12, C27, C13, C15, C5, C10, C3, N31, C21, C19, O33, C14, C1, O25

atom x y z
C1 1.494 -0.409 0.397
H2 -1.614 0.105 -1.656
H3 5.518 0.018 1.239
H4 4.035 -1.023 1.435
C5 0.188 2.030 0.584
C6 -3.882 -0.307 0.835
H7 -4.030 -0.014 1.864
C8 -4.810 -1.091 0.161
C9 -0.535 0.848 0.646
C10 -3.440 -1.026 -1.812
H11 -0.452 -1.296 0.617
C12 0.116 -0.378 0.559
H13 -3.266 -1.299 -2.844
H14 1.986 -1.371 0.331
H15 4.161 1.737 0.075
H16 3.755 -1.099 -1.059
H17 2.128 2.906 0.383
C18 3.719 0.754 0.154
H19 -5.313 -2.071 -1.685
H20 -5.702 -1.419 0.675
O21 -1.890 0.943 0.878
C22 1.568 1.981 0.429
H23 -0.337 2.972 0.662
C24 -2.506 -0.236 -1.151
C25 -4.592 -1.457 -1.163
C26 4.392 -0.333 -0.644
C27 -2.734 0.115 0.176
C28 2.245 0.767 0.327
H29 5.232 -0.055 -1.262
C30 4.562 -0.289 0.843

Bonds of each atom but hydrogen, with their lengths:
C1: C12 1.388, H14 1.083, C28 1.397
C5: C9 1.387, C22 1.390, H23 1.081
C6: H7 1.080, C8 1.389, C27 1.389
C8: C6 1.389, H20 1.080, C25 1.391
C9: C5 1.387, C12 1.391, O21 1.378
C10: H13 1.082, C24 1.390, C25 1.391
C12: C1 1.388, C9 1.391, H11 1.081
C18: H15 1.081, C26 1.507, C28 1.484, C30 1.508
O21: C9 1.378, C27 1.375
C22: C5 1.390, H17 1.082, C28 1.394
C24: H2 1.080, C10 1.390, C27 1.391
C25: C8 1.391, C10 1.391, H19 1.081
C26: H16 1.079, C18 1.507, H29 1.079, C30 1.497
C27: C6 1.389, O21 1.375, C24 1.391
C28: C1 1.397, C18 1.484, C22 1.394
C30: H3 1.079, H4 1.080, C18 1.508, C26 1.497

Aromatic bonds: C1:C12, C1:C28, C5:C9, C5:C22, C6:C8, C6:C27, C8:C25, C9:C12, C10:C24, C10:C25, C22:C28, C24:C27

SMILES: c1ccc(Oc2ccc(C3CC3)cc2)cc1

Atoms in the order of the SMILES: C25, C8, C6, C27, O21, C9, C5, C22, C28, C18, C26, C30, C1, C12, C24, C10

atom x y z
H1 2.286 -1.391 -0.938
H2 -1.892 1.265 2.114
H3 0.396 0.384 2.449
H4 -1.669 -0.279 1.315
H5 -1.572 2.292 -0.072
H6 1.160 -2.740 -0.686
N7 -1.873 1.333 0.037
H8 -1.513 0.811 -0.754
O9 0.639 -1.048 0.280
O10 -0.441 -0.601 -2.193
H11 0.428 1.933 1.589
C12 -1.386 0.772 1.284
C13 1.234 -1.664 -0.842
C14 0.528 -1.311 -2.127
C15 0.909 0.278 0.396
C16 0.128 0.890 1.519
H17 0.967 -1.771 -3.030
O18 1.672 0.849 -0.338

Bonds of each atom but hydrogen, with their lengths:
N7: H5 1.011, H8 1.014, C12 1.452
O9: C13 1.412, C15 1.358
O10: C14 1.203
C12: H2 1.090, H4 1.089, N7 1.452, C16 1.537
C13: H1 1.091, H6 1.090, O9 1.412, C14 1.508
C14: O10 1.203, C13 1.508, H17 1.104
C15: O9 1.358, C16 1.499, O18 1.203
C16: H3 1.092, H11 1.088, C12 1.537, C15 1.499
O18: C15 1.203

Double bonds: O10=C14, C15=O18

SMILES: NCCC(=O)OCC=O

Atoms in the order of the SMILES: N7, C12, C16, C15, O18, O9, C13, C14, O10

atom x y z
H1 -0.330 -1.360 -0.988
C2 2.559 -0.808 2.025
C3 -0.592 -0.310 -0.940
H4 -2.804 2.996 -2.887
O5 2.636 0.219 2.642
N6 -2.222 2.207 -3.112
H7 -0.688 -1.730 1.783
O8 3.497 -1.744 2.053
C9 -0.307 0.442 0.196
H10 -0.470 2.380 1.101
H11 -2.711 1.562 -3.711
H12 -1.619 3.400 -0.814
C13 -0.689 1.781 0.226
C14 1.365 -1.098 1.103
O15 1.626 -3.478 1.129
H16 -1.442 -0.332 -2.902
H17 0.650 0.562 1.983
N18 0.311 -0.142 1.336
O19 -0.370 -2.652 1.676
C20 -1.238 0.269 -2.026
H21 1.752 -1.045 0.079
C22 -1.625 1.607 -1.997
C23 -1.341 2.355 -0.854
H24 3.165 -2.543 1.600
C25 0.889 -2.537 1.301

Bonds of each atom but hydrogen, with their lengths:
C2: O5 1.201, O8 1.325, C14 1.536
C3: H1 1.083, C9 1.392, C20 1.390
O5: C2 1.201
N6: H4 1.006, H11 1.007, C22 1.400
O8: C2 1.325, H24 0.977
C9: C3 1.392, C13 1.393, N18 1.422
C13: C9 1.393, H10 1.083, C23 1.386
C14: C2 1.536, N18 1.442, H21 1.096, C25 1.529
O15: C25 1.208
N18: C9 1.422, C14 1.442, H17 1.014
O19: H7 0.981, C25 1.319
C20: C3 1.390, H16 1.082, C22 1.393
C22: N6 1.400, C20 1.393, C23 1.395
C23: H12 1.082, C13 1.386, C22 1.395
C25: C14 1.529, O15 1.208, O19 1.319

Double bonds: C2=O5, O15=C25
Aromatic bonds: C3:C9, C3:C20, C9:C13, C13:C23, C20:C22, C22:C23

SMILES: Nc1ccc(NC(C(=O)O)C(=O)O)cc1

Atoms in the order of the SMILES: N6, C22, C20, C3, C9, N18, C14, C2, O5, O8, C25, O15, O19, C13, C23

atom x y z
H1 -1.521 2.809 0.702
H2 0.843 2.428 1.296
H3 -1.045 -3.916 -1.090
H4 -1.118 -0.085 1.599
C5 -1.276 2.070 1.467
C6 -0.914 -2.927 -1.504
N7 1.133 -0.371 1.044
O8 -0.500 0.535 -0.277
H9 -1.801 -2.319 -1.639
C10 0.545 -1.100 -2.389
C11 -1.364 0.682 0.868
H12 2.351 -0.701 -1.254
H13 -2.363 0.501 0.480
H14 2.039 -0.814 0.956
C15 0.079 2.397 2.078
C16 0.290 -2.467 -1.838
H17 -2.038 2.133 2.247
H18 0.723 0.683 2.636
C19 0.693 -0.047 -0.106
H20 1.546 0.741 -1.872
H21 1.086 -1.173 -3.334
O22 0.441 1.491 3.096
H23 0.037 3.387 2.532
H24 -0.402 -0.599 -2.588
C25 1.378 -0.243 -1.429
H26 1.160 -3.097 -1.681

Bonds of each atom but hydrogen, with their lengths:
C5: H1 1.091, C11 1.514, C15 1.522, H17 1.092
C6: H3 1.080, H9 1.084, C16 1.331
N7: H14 1.012, C19 1.273
O8: C11 1.442, C19 1.338
C10: C16 1.496, H21 1.091, H24 1.090, C25 1.533
C11: H4 1.088, C5 1.514, O8 1.442, H13 1.087
C15: H2 1.094, C5 1.522, O22 1.410, H23 1.090
C16: C6 1.331, C10 1.496, H26 1.086
C19: N7 1.273, O8 1.338, C25 1.503
O22: C15 1.410, H18 0.972
C25: C10 1.533, H12 1.090, C19 1.503, H20 1.092

Double bonds: C6=C16, N7=C19

SMILES: C=CCCC(=N)OCCCO

Atoms in the order of the SMILES: C6, C16, C10, C25, C19, N7, O8, C11, C5, C15, O22

atom x y z
H1 2.133 1.377 -0.612
H2 -0.003 -2.608 -0.090
C3 -0.121 2.413 -1.423
C4 1.651 -3.052 0.975
O5 -4.766 2.695 -0.905
C6 2.860 -3.625 0.971
C7 -2.430 1.556 -0.139
C8 1.298 0.896 -0.121
H9 2.663 -0.430 0.790
C10 1.629 -0.128 0.679
H11 2.145 -1.762 2.609
H12 3.594 -3.347 1.711
N13 -3.776 3.095 -1.501
H14 0.879 -3.879 -0.708
H15 0.779 2.747 -1.923
C16 -0.025 1.429 -0.429
O17 0.729 -0.850 1.390
C18 -1.339 2.964 -1.783
C19 -1.203 1.011 0.211
C20 1.279 -2.025 2.002
H21 0.484 -2.397 2.645
H22 3.122 -4.394 0.259
H23 -1.155 0.267 0.987
O24 -3.792 3.940 -2.385
H25 -3.341 1.246 0.347
N26 0.603 -3.384 0.124
C27 -2.480 2.522 -1.131
H28 -1.418 3.719 -2.550

Bonds of each atom but hydrogen, with their lengths:
C3: H15 1.082, C16 1.402, C18 1.384
C4: C6 1.338, C20 1.499, N26 1.390
O5: N13 1.223
C6: C4 1.338, H12 1.079, H22 1.080
C7: C19 1.387, H25 1.078, C27 1.386
C8: H1 1.082, C10 1.341, C16 1.459
C10: C8 1.341, H9 1.083, O17 1.355
N13: O5 1.223, O24 1.223, C27 1.465
C16: C3 1.402, C8 1.459, C19 1.404
O17: C10 1.355, C20 1.434
C18: C3 1.384, C27 1.386, H28 1.079
C19: C7 1.387, C16 1.404, H23 1.076
C20: C4 1.499, H11 1.090, O17 1.434, H21 1.088
O24: N13 1.223
N26: H2 1.008, C4 1.390, H14 1.007
C27: C7 1.386, N13 1.465, C18 1.386

Double bonds: C4=C6, C8=C10, N13=O24
Aromatic bonds: C3:C16, C3:C18, C7:C19, C7:C27, C16:C19, C18:C27

C10=C8 Z: O17 and C16 on the same side

SMILES: C=C(N)CO/C=C\c1ccc([N+](=O)[O-])cc1

Atoms in the order of the SMILES: C6, C4, N26, C20, O17, C10, C8, C16, C3, C18, C27, N13, O24, O5, C7, C19

atom x y z
H1 -0.424 -1.153 1.134
H2 -2.589 -1.158 -0.983
C3 1.265 2.648 3.418
H4 0.522 -0.475 -2.914
N5 2.459 1.417 1.708
C6 2.418 2.258 2.676
C7 -0.235 -0.523 0.262
H8 -2.316 -1.091 -3.465
H9 0.318 -2.107 -1.072
H10 3.375 2.695 2.924
H11 -2.063 -2.849 -1.112
H12 -0.810 0.479 -2.228
C13 0.325 3.017 4.077
C14 -1.818 -1.822 -1.377
C15 -0.410 -1.297 -1.024
C16 -1.512 -1.497 -2.855
H17 -0.511 3.331 4.652
H18 -0.943 0.306 0.322
H19 -1.078 -2.356 -3.365
O20 1.181 0.902 1.469
O21 2.100 -0.224 -0.287
C22 1.158 0.031 0.398
C23 -0.413 -0.529 -2.363

Bonds of each atom but hydrogen, with their lengths:
C3: C6 1.426, C13 1.206
N5: C6 1.283, O20 1.398
C6: C3 1.426, N5 1.283, H10 1.081
C7: H1 1.092, C15 1.511, H18 1.092, C22 1.505
C13: C3 1.206, H17 1.062
C14: H2 1.091, H11 1.089, C15 1.544, C16 1.544
C15: C7 1.511, H9 1.090, C14 1.544, C23 1.544
C16: H8 1.088, C14 1.544, H19 1.089, C23 1.545
O20: N5 1.398, C22 1.381
O21: C22 1.192
C22: C7 1.505, O20 1.381, O21 1.192
C23: H4 1.087, H12 1.092, C15 1.544, C16 1.545

Double bonds: N5=C6, O21=C22
Triple bond: C3#C13

C6=N5 Z: C3 and O20 on the same side

SMILES: C#C/C=N\OC(=O)CC1CCC1

Atoms in the order of the SMILES: C13, C3, C6, N5, O20, C22, O21, C7, C15, C14, C16, C23

atom x y z
C1 1.287 -0.594 0.666
N2 -0.725 0.928 -0.362
H3 2.239 1.271 1.183
O4 -2.732 -0.338 -1.447
O5 -1.865 -2.278 -1.001
H6 2.060 -1.239 1.062
C7 1.385 0.787 0.735
N8 0.237 -1.204 0.110
N9 -1.866 -1.062 -0.993
C10 -0.682 -0.387 -0.359
H11 0.329 2.598 0.211
C12 0.335 1.517 0.198

Bonds of each atom but hydrogen, with their lengths:
C1: H6 1.082, C7 1.386, N8 1.336
N2: C10 1.316, C12 1.336
O4: N9 1.217
O5: N9 1.216
C7: C1 1.386, H3 1.079, C12 1.387
N8: C1 1.336, C10 1.316
N9: O4 1.217, O5 1.216, C10 1.503
C10: N2 1.316, N8 1.316, N9 1.503
C12: N2 1.336, C7 1.387, H11 1.081

Double bond: O5=N9
Aromatic bonds: C1:C7, C1:N8, N2:C10, N2:C12, C7:C12, N8:C10

SMILES: O=[N+]([O-])c1ncccn1

Atoms in the order of the SMILES: O5, N9, O4, C10, N8, C1, C7, C12, N2